**Conformers of OCc1cc(Cc2ccccc2)[nH]n1, calculated (isolated molecules, atoms numbered as in the SMILES, hydrogens last, ±0.4 kJ/mol)**

conformer	shape	energy above the lowest (kJ/mol)
1	H15-O1-C2-C3 -3°; O1-C2-C3-C4 -178°; C4-C5-C6-C7 -159°; C5-C6-C7-C8 -102°; hydrogen bond O1-H···N14 2.06 Å	0.00
2	H15-O1-C2-C3 -6°; O1-C2-C3-C4 -174°; C4-C5-C6-C7 150°; C5-C6-C7-C8 107°; hydrogen bond O1-H···N14 2.07 Å	0.05
3	H15-O1-C2-C3 55°; O1-C2-C3-C4 60°; C4-C5-C6-C7 161°; C5-C6-C7-C8 -82°	1.75
4	H15-O1-C2-C3 -56°; O1-C2-C3-C4 -67°; C4-C5-C6-C7 -144°; C5-C6-C7-C8 -126°	2.02
5	H15-O1-C2-C3 0°; O1-C2-C3-C4 -180°; C4-C5-C6-C7 0°; C5-C6-C7-C8 89°; hydrogen bond O1-H···N14 2.06 Å	3.42